Computed bonds broken and formed (gas phase, 298.15 K, bond dissociation enthalpies in kJ/mol, ±3 kJ/mol):

COc1ccc(C=CC(C=O)C2CCC2)cc1 + Cl -> COc1ccc(C=CCl)cc1 + O=CCC1CCC1
Broken: C-C in COc1ccc(C=CC(C=O)C2CCC2)cc1 379.3, Cl-H in Cl 431.1
Formed: C-Cl in COc1ccc(C=CCl)cc1 395.8, C-H in O=CCC1CCC1 376.2
ΔH = 810.4 - 772.0 = 38.4 kJ/mol